Relaxed molecules: calculated positions (nm); atoms in no particular order

atom  x (nm)   y (nm)   z (nm)
H1    -0.0821  0.1230   -0.3912
H2    -0.1187  -0.3670  0.0369
O3    -0.2944  -0.1677  0.0839
C4    -0.0027  0.2027   -0.1053
H5    -0.0473  -0.0480  0.2381
H6    0.2900   -0.1627  0.0009
H7    -0.2484  0.0982   0.0444
H8    0.2881   0.2157   0.2012
H9    0.0639   0.1650   0.2934
H10   -0.0663  -0.0169  -0.2828
P11   -0.1712  0.1762   -0.1729
H12   0.0536   0.2639   -0.1757
H13   0.4009   0.0510   0.0550
C14   0.2400   -0.0904  0.0641
H15   0.1123   -0.3340  0.0831
O16   -0.1410  -0.0580  -0.0392
H17   -0.2234  0.0242   -0.3549
C18   0.3026   0.0299   0.0945
H19   -0.0090  0.2572   -0.0112
C20   -0.1839  -0.1606  0.0359
C21   0.1123   -0.1186  0.1128
C22   0.0481   -0.2468  0.0797
C23   0.1130   0.0942   0.2279
C24   0.0499   -0.0254  0.1963
H25   -0.3301  0.0133   -0.0863
C26   -0.2336  0.0514   -0.0531
C27   0.2391   0.1226   0.1766
C28   -0.0808  -0.2665  0.0496
C29   -0.1314  0.0650   -0.3132
H30   0.0503   0.1090   -0.0884

SMILES: CP(C)COC(=O)/C=C\c1ccccc1

atom  x (nm)   y (nm)   z (nm)
Si1   0.0612   -0.1784  0.0206
C2    -0.0816  0.3283   0.0677
H3    0.0723   0.2136   -0.0243
H4    0.2458   -0.0615  -0.0991
H5    0.1079   -0.3929  -0.0952
H6    0.0358   0.0680   0.1599
C7    -0.1094  0.1618   -0.1250
H8    -0.1345  -0.0382  -0.2128
H9    0.1190   -0.3300  0.2084
H10   -0.0268  0.3460   0.1602
C11   -0.0492  0.0779   0.0922
C12   -0.0673  -0.0439  -0.0031
H13   -0.1876  0.3175   0.0936
C14   -0.0333  0.2009   0.0016
H15   0.0612   -0.1749  0.2689
C16   -0.0683  0.0162   -0.1456
H17   0.0465   -0.2727  -0.2084
H18   0.3088   -0.1807  0.0140
H19   -0.1378  0.0899   0.1551
H20   -0.2171  0.1677   -0.1058
H21   -0.0644  -0.3557  -0.0993
C22   0.0455   -0.2509  0.1923
C23   0.2320   -0.1044  0.0002
H24   -0.1654  -0.0885  0.0157
C25   0.0354   -0.3123  -0.1074
H26   -0.1100  0.4333   -0.0932
H27   0.0316   0.0140   -0.1899
H28   0.2504   -0.0256  0.0734
H29   -0.0863  0.2250   -0.2108
H30   -0.0536  -0.2940  0.2079
O31   -0.0608  0.4442   -0.0116

SMILES: C[Si](C)(C)[C@@H]1CC[C@@H](CO)C1